## Computed geometry (gas phase, Å, at the energy minimum)

24
C8H13NOS
H -0.7531 -2.0699 -1.0527
H -0.3320 0.7704 -1.9922
H -1.4530 -2.1972 1.7277
H -0.4123 -0.1169 2.2069
O 2.4300 0.1786 0.3710
C -0.6229 2.3825 -0.5210
C 2.1219 -1.0333 -0.3908
S 0.8587 2.6194 0.6031
H 2.2319 -0.8289 -1.4595
H 0.9182 -1.3639 1.1631
H -2.3721 -1.5496 0.3736
H -1.7965 0.5990 -1.0193
H 1.4788 1.1617 -1.0750
H -1.7494 0.5836 1.2915
C -0.7454 0.8842 -0.9909
C -0.9113 -0.1098 1.2402
H 2.8198 -1.8011 -0.0755
C 0.6909 -1.2353 0.0993
C 0.0618 0.1557 0.0852
C 1.3318 0.9863 -0.0017
H -1.4948 2.6813 0.0546
N -0.3926 -2.1818 -0.1116
H -0.5182 3.0537 -1.3686
C -1.3901 -1.5687 0.8426

Structure: C1C[C@@]23CCS[C@H]2OC[C@@H]3N1